# Calculated conformers (isolated molecules, atoms numbered as in the SMILES, hydrogens last, from a machine-learned potential, ±0.004 eV)

## COc1ccc([C@H]2NC(=O)[C@@H]2C(F)(F)F)cc1

| conformer | shape | energy above the lowest (eV) |
| --- | --- | --- |
| 1 | C1-O2-C3-C4 -179°; C5-C6-C7-N8 -34°; C9-C11-C12-F13 74° | 0.000 |
| 2 | C1-O2-C3-C4 179°; C5-C6-C7-N8 154°; C9-C11-C12-F13 75° | 0.003 |

## CO[C@H]1CNC[C@]2(O)OC[C@H](S(=O)(=O)[C@H]3CCCCNC3)[C@]2(N)C1

| conformer | shape | energy above the lowest (eV) |
| --- | --- | --- |
| 1 | C1-O2-C3-C4 167°; C6-C7-O8-H34 96°; C10-C11-S12-O13 -172°; C11-S12-C15-C16 62°; C11-C22-N23-H50 -161°; hydrogen bond O8-H···N23 2.04 Å; hydrogen bond N23-H···O2 2.17 Å; hydrogen bond N23-H···O13 2.30 Å | 0.000 |
| 2 | C1-O2-C3-C4 71°; C6-C7-O8-H34 152°; C10-C11-S12-O13 -177°; C11-S12-C15-C16 68°; C11-C22-N23-H50 -161°; hydrogen bond O8-H···N23 1.90 Å; hydrogen bond N23-H···O2 1.96 Å | 0.125 |
| 3 | C1-O2-C3-C4 94°; C6-C7-O8-H34 -61°; C10-C11-S12-O13 64°; C11-S12-C15-C16 162°; C11-C22-N23-H50 68° | 0.140 |
| 4 | C1-O2-C3-C4 163°; C6-C7-O8-H34 -57°; C10-C11-S12-O13 -158°; C11-S12-C15-C16 168°; C11-C22-N23-H50 -76° | 0.179 |
| 5 | C1-O2-C3-C4 82°; C6-C7-O8-H34 108°; C10-C11-S12-O13 -168°; C11-S12-C15-C16 173°; C11-C22-N23-H50 -162°; hydrogen bond O8-H···N23 1.92 Å; hydrogen bond N23-H···O2 1.98 Å; hydrogen bond N23-H···O13 2.25 Å | 0.218 |

## CO[C@H]1CNC[C@]2(O)OC[C@H](S(=O)(=O)[C@@H]3CCCCNC3)[C@]2(N)C1

| conformer | shape | energy above the lowest (eV) |
| --- | --- | --- |
| 1 | C1-O2-C3-C4 80°; C6-C7-O8-H34 -60°; C10-C11-S12-O13 -63°; C11-S12-C15-C16 -68°; C11-C22-N23-H50 -172°; hydrogen bond N23-H···O2 1.98 Å | 0.000 |
| 2 | C1-O2-C3-C4 95°; C6-C7-O8-H34 -61°; C10-C11-S12-O13 -69°; C11-S12-C15-C16 81°; C11-C22-N23-H50 -172° | 0.078 |
| 3 | C1-O2-C3-C4 -66°; C6-C7-O8-H34 -56°; C10-C11-S12-O13 -168°; C11-S12-C15-C16 54°; C11-C22-N23-H50 53° | 0.107 |
| 4 | C1-O2-C3-C4 81°; C6-C7-O8-H34 -61°; C10-C11-S12-O13 46°; C11-S12-C15-C16 72°; C11-C22-N23-H50 63°; hydrogen bond N23-H···O2 2.00 Å | 0.116 |
| 5 | C1-O2-C3-C4 80°; C6-C7-O8-H34 -64°; C10-C11-S12-O13 -63°; C11-S12-C15-C16 -68°; C11-C22-N23-H50 68° | 0.118 |

## CC#C[C@@H]1CC[C@@H](Cl)CC1

| conformer | shape | energy above the lowest (eV) |
| --- | --- | --- |
| 1 | C3 on C4 axial; Cl8 on C7 axial | 0.000 |
| 2 | C3 on C4 equatorial; Cl8 on C7 equatorial | 0.006 |
| 3 | differs in other angles | 0.273 |
| 4 | differs in other angles | 0.290 |

## C#C/C(O)=C\C(=O)Cc1ccc(N)cc1

| conformer | shape | energy above the lowest (eV) |
| --- | --- | --- |
| 1 | C2-C3-O4-H17 0°; C3-C5-C6-O7 2°; C5-C6-C8-C9 -66°; C6-C8-C9-C10 115°; C11-C12-N13-H23 -28° | 0.000 |
| 2 | C2-C3-O4-H17 0°; C3-C5-C6-O7 -4°; C5-C6-C8-C9 64°; C6-C8-C9-C10 65°; C11-C12-N13-H23 -157° | 0.000 |
| 3 | C2-C3-O4-H17 0°; C3-C5-C6-O7 3°; C5-C6-C8-C9 -63°; C6-C8-C9-C10 -62°; C11-C12-N13-H23 -27° | 0.001 |
| 4 | C2-C3-O4-H17 0°; C3-C5-C6-O7 -1°; C5-C6-C8-C9 179°; C6-C8-C9-C10 93°; C11-C12-N13-H23 -27° | 0.056 |

## O=C(/C=C/c1ccc(C(F)(F)F)cc1)CCl

| conformer | shape | energy above the lowest (eV) |
| --- | --- | --- |
| 1 | O1-C2-C3-C4 -2°; C3-C4-C5-C6 2°; C7-C8-C9-F10 -61°; O1-C2-C15-Cl16 136° | 0.000 |
| 2 | O1-C2-C3-C4 0°; C3-C4-C5-C6 -170°; C7-C8-C9-F10 37°; O1-C2-C15-Cl16 137° | 0.003 |
| 3 | O1-C2-C3-C4 -176°; C3-C4-C5-C6 -10°; C7-C8-C9-F10 19°; O1-C2-C15-Cl16 -112° | 0.030 |
| 4 | O1-C2-C3-C4 -180°; C3-C4-C5-C6 -6°; C7-C8-C9-F10 18°; O1-C2-C15-Cl16 -1° | 0.081 |